Isomers (calculated, isolated molecules, 298.15 K)

C13H26N2 (±0.7 kcal/mol):

isomer: enthalpy above the lowest of these (kcal/mol)
C1CCC(NC2CCCNCCC2)CC1: 8.8
CC(C)[C@H]1CCCC[C@]2(N)CCNC[C@H]12: 0.0

C6H13NO2 (±0.19 kcal/mol):

C/N=C(\CCO)COC: 1.5
C/N=C(/CCO)COC: 0.0

C10H12O2 (±0.5 kcal/mol):

C=CO[C@H](C#CC)/C=C/[C@@H]1CO1: 71.2
C#C[C@H](/C=C/CC(C)=O)OC=C: 47.0
C=CO[C@H](C#CC)/C=C/C(C)=O: 41.1
C=CCCO/C=C/c1ccco1: 15.7
C=COCc1ccc(OC)cc1: 0.0